Conformers of CC(C)(C)NNc1cccc2c(S[C@@]34CC[C@@H]3CC4)cccc12 (computed, gas phase, atoms numbered as in the SMILES, hydrogens last, machine-learned potential, ±0.4 kJ/mol)

conformer	shape	ΔE (kJ/mol)
1	C1-C2-N5-N6 -174°; C2-N5-N6-C7 -142°; N5-N6-C7-C8 12°; C11-C12-S13-C14 -93°; C12-S13-C14-C15 -168°	0.0
2	C1-C2-N5-N6 55°; C2-N5-N6-C7 143°; N5-N6-C7-C8 -10°; C11-C12-S13-C14 -85°; C12-S13-C14-C15 -50°	1.3
3	C1-C2-N5-N6 174°; C2-N5-N6-C7 -105°; N5-N6-C7-C8 13°; C11-C12-S13-C14 -86°; C12-S13-C14-C15 -58°	1.6
4	C1-C2-N5-N6 66°; C2-N5-N6-C7 -102°; N5-N6-C7-C8 -17°; C11-C12-S13-C14 -166°; C12-S13-C14-C15 64°	2.4
5	C1-C2-N5-N6 -68°; C2-N5-N6-C7 -106°; N5-N6-C7-C8 15°; C11-C12-S13-C14 -179°; C12-S13-C14-C15 77°	4.1